Bond lengths and angles of CCCSC[Si](C)(C)C, calculated (isolated molecules, atoms numbered as in the SMILES, hydrogens last)

bond: length (Å)
- C1-C2: 1.520
- C2-C3: 1.523
- C3-S4: 1.810
- S4-C5: 1.801
- C5-Si6: 1.886
- Si6-C7: 1.865
- Si6-C8: 1.868
- Si6-C9: 1.865
- C1-H10: 1.089
- C1-H11: 1.091
- C1-H12: 1.089
- C2-H13: 1.093
- C2-H14: 1.092
- C3-H15: 1.091
- C3-H16: 1.092
- C5-H17: 1.093
- C5-H18: 1.094
- C7-H19: 1.090
- C7-H20: 1.091
- C7-H21: 1.091
- C8-H22: 1.091
- C8-H23: 1.091
- C8-H24: 1.091
- C9-H25: 1.091
- C9-H26: 1.091
- C9-H27: 1.091

angle: value (degrees)
- C1-C2-C3: 113.5
- C2-C3-S4: 115.2
- C3-S4-C5: 101.1
- S4-C5-Si6: 110.9
- C5-Si6-C7: 109.1
- C5-Si6-C8: 107.6
- C5-Si6-C9: 109.1
- C7-Si6-C8: 110.2
- C7-Si6-C9: 110.5
- C8-Si6-C9: 110.3